## Proton affinities (computed, isolated molecules, 298.15 K, machine-learned potential, ±0.019 eV)

### CC(C)(C)C=[O+][O-]

ion formed,atom,proton affinity (eV)
CC(C)(C)C=[OH+2][O-],O,6.489

### FC(F)C=CP

ion formed,atom,proton affinity (eV)
FC(F)C=C[PH3+],P,8.527